**Computed enthalpies of isomers (gas phase, 298.15 K)**

C9H11NO2 (±2 kJ/mol):

isomer: ΔH relative to the lowest isomer listed (kJ/mol)
N#CC(=O)CCC(=O)C1CCC1: 36.9
N#CCC(=O)CCC(=O)C1CC1: 0.0

C8H10N2 (±0.8 kJ/mol):

N#CC[C@@H]1C=C[C@@H](N)C=C1: 3.5
N#CC[C@@H]1C=C[C@H](N)C=C1: 0.0

C13H16OS (±1 kJ/mol):

O=C1CC[C@H](Cc2ccccc2)C[C@H]1S: 0.6
O=C1CC[C@H](Cc2ccccc2)C[C@@H]1S: 0.0

C15H22N2O (±1.2 kJ/mol):

Cc1ncc(C[C@H]2CC[C@@H]3CCC[C@@H]3O2)c(C)n1: 11.1
Cc1ncc(C[C@H]2CC[C@@H]3CCC[C@H]3O2)c(C)n1: 5.8
Cc1ncc(C[C@H]2CC[C@H]3CCC[C@H]3O2)c(C)n1: 0.0
Cc1ncc(C[C@H]2CC[C@H]3CCC[C@@H]3O2)c(C)n1: 19.5

C15H32N2O2Si (±1.3 kJ/mol):

CCO[C@H]1CCC[C@@](C(C)(C)C)([Si](C)(C)CC(N)=O)N1: 0.0
CCO[C@H]1CCC[C@](C(C)(C)C)([Si](C)(C)CC(N)=O)N1: 1.6

C9H13NO3S (±3 kJ/mol):

O=S(=O)(c1ncco1)C1CCCCC1: 90.8
C=C[C@H](CC(=O)O)S/C=C\NC(C)=O: 0.0